Bond lengths and angles of CC[C@H]1C[C@H]1/C=C/c1ccncc1 (calculated, gas phase, atoms numbered as in the SMILES, hydrogens last)

bond	length (Å)
C1-C2	1.523
C2-C3	1.506
C3-C4	1.494
C4-C5	1.516
C5-C6	1.468
C6=C7	1.340
C7-C8	1.464
C8:C9	1.395
C9:C10	1.389
C10:N11	1.334
N11:C12	1.338
C12:C13	1.386
C5-C3	1.518
C13:C8	1.398
C1-H14	1.090
C1-H15	1.089
C1-H16	1.090
C2-H17	1.091
C2-H18	1.092
C3-H19	1.083
C4-H20	1.079
C4-H21	1.081
C5-H22	1.082
C6-H23	1.084
C7-H24	1.085
C9-H25	1.082
C10-H26	1.083
C12-H27	1.082
C13-H28	1.081

angle	value (degrees)
C1-C2-C3	112.0
C2-C3-C4	121.4
C2-C3-C5	121.2
C4-C3-C5	60.4
C3-C4-C5	60.6
C4-C5-C6	119.6
C4-C5-C3	59.0
C6-C5-C3	121.0
C5-C6-C7	123.7
C6-C7-C8	125.6
C7-C8-C9	119.7
C7-C8-C13	123.8
C9-C8-C13	116.4
C8-C9-C10	119.8